## Computed deprotonation enthalpies (isolated molecules, 298.15 K, from a machine-learned potential, ±0.4 kcal/mol)

### NC1=CC1c1ccco1

ion formed: atom; deprotonation enthalpy (kcal/mol)
[NH-]C1=CC1c1ccco1: N; 359.8

### NCC1=CC1

[NH-]CC1=CC1: N; 393.0

### NCC1=CC1O

NCC1=CC1[O-]: O; 368.2
[NH-]CC1=CC1O: N; 381.0

### NCC1C=C1

[NH-]CC1C=C1: N; 398.1

### NCC1C=C1B(O)O

NCC1C=C1B([O-])O: O; 355.1

### NCC1C=C1C(=O)O

NCC1C=C1C(=O)[O-]: O; 336.2